Bond strengths of C#CCC(C)CC1CC1, computed (isolated molecules, 298.15 K, machine-learned potential, ±2 kJ/mol)

bond,radicals formed,bond dissociation enthalpy (kJ/mol)
C-C,[C]#C + [CH2]C(C)CC1CC1,529
C-C,C#C[CH2] + C[CH]CC1CC1,327
C-C,C#CC[CH]CC1CC1 + [CH3],377
C-C,C#CC[CH]C + [CH2]C1CC1,363
C-C,C#CCC([CH2])C + [CH]1CC1,414
C-H,[C]#CCC(C)CC1CC1 + [H],556
C-H,C#C[CH]C(C)CC1CC1 + [H],377
C-H,C#CC[C](C)CC1CC1 + [H],410
C-H,C#CCC([CH2])CC1CC1 + [H],427
C-H,C#CCC(C)[CH]C1CC1 + [H],408
C-H,C#CCC(C)C[C]1CC1 + [H],444
C-H,C#CCC(C)CC1[CH]C1 + [H],455